**Computed bond dissociation enthalpies of O=CCCCCC1CC1 (gas phase, 298.15 K, from a machine-learned potential, ±0.5 kcal/mol)**

bond	radicals formed	bond dissociation enthalpy (kcal/mol)
C-C	[CH2]C=O + [CH2]CCC1CC1	82.7
C-C	[CH]=O (formyl radical) + [CH2]CCCC1CC1	83.8
C-C	[CH2]CCC=O + [CH2]C1CC1	86.3
C-C	[CH2]CC=O + [CH2]CC1CC1	88.9
C-H	O=[C]CCCCC1CC1 + [H] (hydrogen atom)	89.1
C-H	O=C[CH]CCCC1CC1 + [H] (hydrogen atom)	90.9
C-H	O=CCCC[CH]C1CC1 + [H] (hydrogen atom)	96.9
C-C	[CH2]CCCC=O + [CH]1CC1	98.4
C-H	O=CCC[CH]CC1CC1 + [H] (hydrogen atom)	99.0
C-H	O=CC[CH]CCC1CC1 + [H] (hydrogen atom)	99.4
C-H	O=CCCCC[C]1CC1 + [H] (hydrogen atom)	106.0
C-H	O=CCCCCC1[CH]C1 + [H] (hydrogen atom)	108.7